Geometry and vibrations of CC(=O)/C=C\N(C)CC(F)(F)F, C7H10F3NO, calculated (isolated molecules, Å, at the energy minimum)

Vibrational wavenumbers, cm⁻¹: 27, 42, 48, 56, 89, 109, 167, 216, 224, 259, 317, 348, 391, 424, 472, 540, 546, 566, 622, 671, 750, 758, 813, 844, 936, 979, 981, 998, 1049, 1106, 1141, 1155, 1204, 1221, 1257, 1282, 1304, 1376, 1390, 1432, 1449, 1469, 1474, 1486, 1487, 1498, 1516, 1540, 1641, 1720, 3042, 3044, 3059, 3109, 3114, 3125, 3149, 3163, 3164, 3185
Zero-point energy: 446 kJ/mol
Entropy at 298.15 K (vibrations below 60 cm^-1 counted as 60): 479.6 J/(mol K)
Rotational constants (GHz): 1.307, 0.680, 0.529

22
CC(=O)/C=C\N(C)CC(F)(F)F C7H10F3NO
N -0.52 0.66 -1.07
C -1.06 1.72 -1.91
C 0.87 0.34 -1.26
H -0.65 2.69 -1.65
H -1.88 -0.74 1.67
H -2.20 0.76 0.05
H 0.12 -1.64 3.29
H -0.82 1.50 -2.95
H 1.07 -0.68 -0.93
C -0.07 -2.38 2.51
H 1.12 0.43 -2.32
F 3.07 0.90 -0.71
O 0.77 -2.09 0.31
C -1.26 0.22 -0.02
C -1.09 -0.73 0.94
C 1.80 1.25 -0.50
F 1.58 1.21 0.81
F 1.68 2.54 -0.88
H -1.04 -2.82 2.72
H -2.14 1.74 -1.81
C -0.05 -1.73 1.15
H 0.70 -3.15 2.56